# Conformers (computed, gas phase, atoms numbered as in the SMILES, hydrogens last, from a machine-learned potential, ±0.1 kcal/mol)

## C=CCCC(=N)COC

| conformer | shape | energy above the lowest (kcal/mol) |
| --- | --- | --- |
| 1 | C1-C2-C3-C4 113°; C2-C3-C4-C5 -66°; C3-C4-C5-N6 -73°; C4-C5-C7-O8 -178°; C5-C7-O8-C9 178°; hydrogen bond N6-H···O8 2.17 Å | 0.00 |
| 2 | C1-C2-C3-C4 -114°; C2-C3-C4-C5 -60°; C3-C4-C5-N6 -66°; C4-C5-C7-O8 -177°; C5-C7-O8-C9 -179°; hydrogen bond N6-H···O8 2.17 Å | 0.28 |
| 3 | C1-C2-C3-C4 -124°; C2-C3-C4-C5 54°; C3-C4-C5-N6 -115°; C4-C5-C7-O8 -171°; C5-C7-O8-C9 82°; hydrogen bond N6-H···O8 2.24 Å | 0.32 |
| 4 | C1-C2-C3-C4 117°; C2-C3-C4-C5 179°; C3-C4-C5-N6 -91°; C4-C5-C7-O8 -176°; C5-C7-O8-C9 -180°; hydrogen bond N6-H···O8 2.17 Å | 0.33 |
| 5 | C1-C2-C3-C4 5°; C2-C3-C4-C5 64°; C3-C4-C5-N6 -136°; C4-C5-C7-O8 174°; C5-C7-O8-C9 177°; hydrogen bond N6-H···O8 2.15 Å | 0.42 |

## CN[C@H]1C[C@]2(/N=N/c3noc(C=O)n3)[C@H]1NCC[C@@H]2NN

| conformer | shape | energy above the lowest (kcal/mol) |
| --- | --- | --- |
| 1 | C1-N2-C3-C4 -178°; C4-C5-N6-N7 -93°; N6-N7-C8-N9 -179°; O10-C11-C12-O13 0°; C18-C19-N20-N21 69° | 0.00 |
| 2 | C1-N2-C3-C4 -178°; C4-C5-N6-N7 50°; N6-N7-C8-N9 -168°; O10-C11-C12-O13 1°; C18-C19-N20-N21 75°; hydrogen bond N20-H···N7 2.28 Å | 0.81 |
| 3 | C1-N2-C3-C4 178°; C4-C5-N6-N7 -161°; N6-N7-C8-N9 -170°; O10-C11-C12-O13 -179°; C18-C19-N20-N21 163°; hydrogen bond N16-H···N2 2.23 Å | 0.96 |
| 4 | C1-N2-C3-C4 71°; C4-C5-N6-N7 -161°; N6-N7-C8-N9 -175°; O10-C11-C12-O13 1°; C18-C19-N20-N21 172° | 0.96 |
| 5 | C1-N2-C3-C4 70°; C4-C5-N6-N7 -150°; N6-N7-C8-N9 47°; O10-C11-C12-O13 0°; C18-C19-N20-N21 69°; hydrogen bond N16-H···N2 2.26 Å | 2.16 |

## COc1[nH]nc(C(=O)O)c1/C=N/c1ccc(C)nc1

| conformer | shape | energy above the lowest (kcal/mol) |
| --- | --- | --- |
| 1 | C1-O2-C3-N4 -130°; N5-C6-C7-O8 -179°; C6-C7-O9-H24 0°; C6-C10-C11-N12 -170°; C11-N12-C13-C14 -34°; hydrogen bond O9-H···N5 2.06 Å | 0.00 |
| 2 | C1-O2-C3-N4 -136°; N5-C6-C7-O8 179°; C6-C7-O9-H24 0°; C6-C10-C11-N12 -164°; C11-N12-C13-C14 -139°; hydrogen bond O9-H···N5 2.07 Å | 0.44 |
| 3 | C1-O2-C3-N4 -1°; N5-C6-C7-O8 0°; C6-C7-O9-H24 0°; C6-C10-C11-N12 -1°; C11-N12-C13-C14 -143°; hydrogen bond O9-H···N12 1.69 Å | 1.48 |
| 4 | C1-O2-C3-N4 -125°; N5-C6-C7-O8 -178°; C6-C7-O9-H24 -180°; C6-C10-C11-N12 -172°; C11-N12-C13-C14 -35° | 1.53 |
| 5 | C1-O2-C3-N4 0°; N5-C6-C7-O8 0°; C6-C7-O9-H24 0°; C6-C10-C11-N12 1°; C11-N12-C13-C14 -143°; hydrogen bond O9-H···N12 1.69 Å | 1.70 |